## Calculated conformers (gas phase, atoms numbered as in the SMILES, hydrogens last, machine-learned potential, ±0.1 kcal/mol)

### C=C(C)C[C@H](CO)N=O

{"conformer": "1", "shape": "C1-C2-C4-C5 117°; C2-C4-C5-C6 -59°; C4-C5-C6-O7 -177°; C5-C6-O7-H20 71°; C4-C5-N8-O9 -89°", "delta_e_kcal_per_mol": 0.00}
{"conformer": "2", "shape": "C1-C2-C4-C5 -119°; C2-C4-C5-C6 -179°; C4-C5-C6-O7 178°; C5-C6-O7-H20 73°; C4-C5-N8-O9 -106°", "delta_e_kcal_per_mol": 0.25}
{"conformer": "3", "shape": "C1-C2-C4-C5 113°; C2-C4-C5-C6 -61°; C4-C5-C6-O7 78°; C5-C6-O7-H20 -70°; C4-C5-N8-O9 -99°", "delta_e_kcal_per_mol": 0.48}
{"conformer": "4", "shape": "C1-C2-C4-C5 4°; C2-C4-C5-C6 -174°; C4-C5-C6-O7 173°; C5-C6-O7-H20 66°; C4-C5-N8-O9 -140°", "delta_e_kcal_per_mol": 0.63}
{"conformer": "5", "shape": "C1-C2-C4-C5 -120°; C2-C4-C5-C6 -179°; C4-C5-C6-O7 175°; C5-C6-O7-H20 169°; C4-C5-N8-O9 -109°", "delta_e_kcal_per_mol": 0.86}

### O=C[C@H]1O[C@H](Cl)[C@H]2NCC[C@H]21

{"conformer": "1", "shape": "O1-C2-C3-O4 -170°", "delta_e_kcal_per_mol": 0.00}
{"conformer": "2", "shape": "O1-C2-C3-O4 -175°", "delta_e_kcal_per_mol": 1.42}
{"conformer": "3", "shape": "O1-C2-C3-O4 -10°", "delta_e_kcal_per_mol": 2.02}
{"conformer": "4", "shape": "O1-C2-C3-O4 -28°", "delta_e_kcal_per_mol": 3.25}

### O=C[C@H]1O[C@H](Cl)[C@@H]2NCC[C@H]21

{"conformer": "1", "shape": "O1-C2-C3-O4 178°", "delta_e_kcal_per_mol": 0.00}
{"conformer": "2", "shape": "O1-C2-C3-O4 -22°", "delta_e_kcal_per_mol": 0.53}
{"conformer": "3", "shape": "O1-C2-C3-O4 -179°", "delta_e_kcal_per_mol": 0.97}
{"conformer": "4", "shape": "O1-C2-C3-O4 -22°", "delta_e_kcal_per_mol": 1.79}

### CS(=O)(=O)C/C=C/C1CCC1

{"conformer": "1", "shape": "C1-S2-C5-C6 64°; S2-C5-C6-C7 -116°; C6-C7-C8-C9 -129°", "delta_e_kcal_per_mol": 0.00}
{"conformer": "2", "shape": "C1-S2-C5-C6 64°; S2-C5-C6-C7 -117°; C6-C7-C8-C9 -117°", "delta_e_kcal_per_mol": 0.28}
{"conformer": "3", "shape": "C1-S2-C5-C6 -56°; S2-C5-C6-C7 -89°; C6-C7-C8-C9 -126°", "delta_e_kcal_per_mol": 1.27}
{"conformer": "4", "shape": "C1-S2-C5-C6 -174°; S2-C5-C6-C7 -107°; C6-C7-C8-C9 130°", "delta_e_kcal_per_mol": 1.45}